Bond strengths (calculated, gas phase, 298.15 K, from a machine-learned potential, ±2 kJ/mol):

FC(F)(F)c1cccc2ccccc12

bond: radicals formed; bond dissociation enthalpy (kJ/mol)
- C-F: [F] + F[C](F)c1cccc2ccccc12; 495
- C-C: F[C](F)F + [c]1cccc2ccccc12; 459
- C-H: FC(F)(F)c1[c]ccc2ccccc12 + [H]; 477
- C-H: FC(F)(F)c1c[c]cc2ccccc12 + [H]; 475
- C-H: FC(F)(F)c1cc[c]c2ccccc12 + [H]; 474
- C-H: FC(F)(F)c1cccc2[c]cccc12 + [H]; 474
- C-H: FC(F)(F)c1cccc2c[c]ccc12 + [H]; 473
- C-H: FC(F)(F)c1cccc2cc[c]cc12 + [H]; 473
- C-H: FC(F)(F)c1cccc2ccc[c]c12 + [H]; 473

NC(=O)c1cccc2ccccc12

- C-N: [NH2] + O=[C]c1cccc2ccccc12; 404
- C-C: N[C]=O + [c]1cccc2ccccc12; 415
- N-H: [NH]C(=O)c1cccc2ccccc12 + [H]; 463
- C-H: NC(=O)c1[c]ccc2ccccc12 + [H]; 466
- C-H: NC(=O)c1c[c]cc2ccccc12 + [H]; 473
- C-H: NC(=O)c1cc[c]c2ccccc12 + [H]; 473
- C-H: NC(=O)c1cccc2[c]cccc12 + [H]; 473
- C-H: NC(=O)c1cccc2c[c]ccc12 + [H]; 472
- C-H: NC(=O)c1cccc2cc[c]cc12 + [H]; 471
- C-H: NC(=O)c1cccc2ccc[c]c12 + [H]; 465

NCc1cccc2ccccc12

- C-N: [NH2] + [CH2]c1cccc2ccccc12; 301
- C-C: [CH2]N + [c]1cccc2ccccc12; 398
- N-H: [NH]Cc1cccc2ccccc12 + [H]; 418
- C-H: N[CH]c1cccc2ccccc12 + [H]; 333
- C-H: NCc1[c]ccc2ccccc12 + [H]; 471
- C-H: NCc1c[c]cc2ccccc12 + [H]; 471
- C-H: NCc1cc[c]c2ccccc12 + [H]; 474
- C-H: NCc1cccc2[c]cccc12 + [H]; 472
- C-H: NCc1cccc2c[c]ccc12 + [H]; 472
- C-H: NCc1cccc2cc[c]cc12 + [H]; 471
- C-H: NCc1cccc2ccc[c]c12 + [H]; 466

Nc1ccc(-c2cccc3ccccc23)cc1

- C-N: [NH2] + [c]1ccc(-c2cccc3ccccc23)cc1; 436
- C-C: Nc1cc[c]cc1 + [c]1cccc2ccccc12; 494
- N-H: [NH]c1ccc(-c2cccc3ccccc23)cc1 + [H]; 377
- C-H: Nc1[c]cc(-c2cccc3ccccc23)cc1 + [H]; 473
- C-H: Nc1c[c]c(-c2cccc3ccccc23)cc1 + [H]; 472
- C-H: Nc1ccc(-c2[c]ccc3ccccc23)cc1 + [H]; 472
- C-H: Nc1ccc(-c2c[c]cc3ccccc23)cc1 + [H]; 471
- C-H: Nc1ccc(-c2cc[c]c3ccccc23)cc1 + [H]; 473
- C-H: Nc1ccc(-c2cccc3[c]cccc23)cc1 + [H]; 472
- C-H: Nc1ccc(-c2cccc3c[c]ccc23)cc1 + [H]; 472
- C-H: Nc1ccc(-c2cccc3cc[c]cc23)cc1 + [H]; 471
- C-H: Nc1ccc(-c2cccc3ccc[c]c23)cc1 + [H]; 468

Nc1cccc2ccccc12

- C-N: [NH2] + [c]1cccc2ccccc12; 435
- N-H: [NH]c1cccc2ccccc12 + [H]; 363
- C-H: Nc1[c]ccc2ccccc12 + [H]; 474
- C-H: Nc1c[c]cc2ccccc12 + [H]; 471
- C-H: Nc1cc[c]c2ccccc12 + [H]; 477
- C-H: Nc1cccc2[c]cccc12 + [H]; 473
- C-H: Nc1cccc2c[c]ccc12 + [H]; 472
- C-H: Nc1cccc2cc[c]cc12 + [H]; 472
- C-H: Nc1cccc2ccc[c]c12 + [H]; 465

O=C(O)Cc1cccc2ccccc12

- C-O: O=[C]Cc1cccc2ccccc12 + [OH]; 456
- C-C: O=[C]O + [CH2]c1cccc2ccccc12; 329
- C-C: [CH2]C(=O)O + [c]1cccc2ccccc12; 411
- O-H: [O]C(=O)Cc1cccc2ccccc12 + [H]; 457
- C-H: O=C(O)[CH]c1cccc2ccccc12 + [H]; 372
- C-H: O=C(O)Cc1[c]ccc2ccccc12 + [H]; 472
- C-H: O=C(O)Cc1c[c]cc2ccccc12 + [H]; 472
- C-H: O=C(O)Cc1cc[c]c2ccccc12 + [H]; 474
- C-H: O=C(O)Cc1cccc2[c]cccc12 + [H]; 473
- C-H: O=C(O)Cc1cccc2c[c]ccc12 + [H]; 472
- C-H: O=C(O)Cc1cccc2cc[c]cc12 + [H]; 472
- C-H: O=C(O)Cc1cccc2ccc[c]c12 + [H]; 469

O=C(O)c1cccc2ccccc12

- C-O: O=[C]c1cccc2ccccc12 + [OH]; 449
- C-C: O=[C]O + [c]1cccc2ccccc12; 437
- O-H: [O]C(=O)c1cccc2ccccc12 + [H]; 453
- C-H: O=C(O)c1[c]ccc2ccccc12 + [H]; 473
- C-H: O=C(O)c1c[c]cc2ccccc12 + [H]; 474
- C-H: O=C(O)c1cc[c]c2ccccc12 + [H]; 473
- C-H: O=C(O)c1cccc2[c]cccc12 + [H]; 473
- C-H: O=C(O)c1cccc2c[c]ccc12 + [H]; 472
- C-H: O=C(O)c1cccc2cc[c]cc12 + [H]; 471
- C-H: O=C(O)c1cccc2ccc[c]c12 + [H]; 470

O=Cc1cccc2ccccc12

- C-C: [CH]=O + [c]1cccc2ccccc12; 411
- C-H: O=[C]c1cccc2ccccc12 + [H]; 377
- C-H: O=Cc1[c]ccc2ccccc12 + [H]; 474
- C-H: O=Cc1c[c]cc2ccccc12 + [H]; 474
- C-H: O=Cc1cc[c]c2ccccc12 + [H]; 473
- C-H: O=Cc1cccc2[c]cccc12 + [H]; 473
- C-H: O=Cc1cccc2c[c]ccc12 + [H]; 472
- C-H: O=Cc1cccc2cc[c]cc12 + [H]; 471
- C-H: O=Cc1cccc2ccc[c]c12 + [H]; 470